A distorted molecule, computed positions (Å) and forces (eV/Å, ±0.009). Atoms in the order of the SMILES, hydrogens last

C=CO[C@@H](S)/C=C\c1ccc(Cl)cc1:

Energy above the relaxed shape: 0.323 eV

atom,x (Å),y (Å),z (Å),Fx (eV/Å),Fy (eV/Å),Fz (eV/Å)
C1,-1.590,3.193,0.342,-1.760,1.062,-0.903
C2,-2.565,2.420,-0.144,-1.055,0.700,-0.876
O3,-2.712,1.079,-0.150,0.410,-0.491,0.442
C4,-1.687,0.319,0.502,-0.146,1.383,-0.020
S5,-1.885,0.320,2.315,-0.052,-0.725,0.063
C6,-1.799,-1.043,0.005,-0.639,-1.666,-0.476
C7,-0.780,-1.832,-0.388,0.301,0.800,0.644
C8,0.671,-1.504,-0.332,0.192,-0.499,-2.003
C9,1.478,-1.954,-1.450,-1.368,0.131,2.036
C10,2.821,-1.694,-1.468,0.278,0.224,-1.049
C11,3.395,-0.890,-0.504,0.245,0.024,0.691
Cl12,5.091,-0.525,-0.545,-0.183,-0.060,-0.102
C13,2.639,-0.456,0.565,0.718,1.038,1.813
C14,1.289,-0.749,0.658,-0.371,-0.649,-0.662
H15,-1.694,4.285,0.215,0.177,-0.894,0.108
H16,-0.794,2.797,0.862,1.665,-0.517,0.969
H17,-3.431,2.836,-0.688,0.646,-0.046,0.436
H18,-0.732,0.763,0.233,0.159,-0.010,0.084
H19,-1.868,1.626,2.492,0.032,0.586,-0.022
H20,-2.840,-1.431,-0.075,0.895,0.361,0.030
H21,-1.029,-2.793,-0.793,-0.044,-0.346,-0.173
H22,1.011,-2.571,-2.199,0.031,0.000,-0.202
H23,3.406,-2.026,-2.303,0.281,-0.160,-0.134
H24,3.112,0.096,1.428,-0.426,-0.581,-1.265
H25,0.690,-0.475,1.498,0.014,0.336,0.571